**Computed effects of one substituent (isolated molecules, 298.15 K, ±0.5 kcal/mol)**

Bond dissociation enthalpy

substituent     molecule             product                      bond dissociation enthalpy (kcal/mol)
ethyl           CCCC(=N)c1ccccc1     CCCC(=[N])c1ccccc1 + [H]     90.9
H               CC(=N)c1ccccc1       CC(=[N])c1ccccc1 + [H]       91.5
methylthio      CSCC(=N)c1ccccc1     CSCC(=[N])c1ccccc1 + [H]     91.9
propynyl        CC#CCC(=N)c1ccccc1   CC#CCC(=[N])c1ccccc1 + [H]   93.4
dihydroxyboryl  N=C(CB(O)O)c1ccccc1  [N]=C(CB(O)O)c1ccccc1 + [H]  94.5

Deprotonation enthalpy

substituent     molecule                    product                        deprotonation enthalpy (kcal/mol)
cyano           CC(=O)C1C=C(C#N)C1          CC(=O)[C-]1C=C(C#N)C1          340.0
acetyl          CC(=O)C1=CC(C(C)=O)C1       CC(=O)C1=C[C-](C(C)=O)C1       342.2
4-methylphenyl  CC(=O)C1C=C(c2ccc(C)cc2)C1  CC(=O)[C-]1C=C(c2ccc(C)cc2)C1  353.1
carboxymethyl   CC(=O)C1C=C(CC(=O)O)C1      CC(=O)[C-]1C=C(CC(=O)O)C1      361.2
cyclopropyl     CC(=O)C1C=C(C2CC2)C1        CC(=O)[C-]1C=C(C2CC2)C1        362.7